# Conformers (computed, isolated molecules, atoms numbered as in the SMILES, hydrogens last, ±0.1 kcal/mol)

## C=C[C@@H](OC/C=C/c1ccc(C#N)cc1)N(C)C

conformer: shape, relative energy (kcal/mol)
1: C1-C2-C3-O4 -2°; C2-C3-O4-C5 -88°; C3-O4-C5-C6 -77°; O4-C5-C6-C7 122°; C6-C7-C8-C9 164°, 0.00
2: C1-C2-C3-O4 135°; C2-C3-O4-C5 -169°; C3-O4-C5-C6 178°; O4-C5-C6-C7 131°; C6-C7-C8-C9 17°, 0.77
3: C1-C2-C3-O4 120°; C2-C3-O4-C5 -73°; C3-O4-C5-C6 -69°; O4-C5-C6-C7 125°; C6-C7-C8-C9 170°, 0.88
4: C1-C2-C3-O4 5°; C2-C3-O4-C5 -111°; C3-O4-C5-C6 75°; O4-C5-C6-C7 120°; C6-C7-C8-C9 -163°, 1.25
5: C1-C2-C3-O4 101°; C2-C3-O4-C5 59°; C3-O4-C5-C6 167°; O4-C5-C6-C7 0°; C6-C7-C8-C9 12°, 1.67

## C=C[C@@H](OC/C=C\c1ccc(C#N)cc1)N(C)C

1: C1-C2-C3-O4 2°; C2-C3-O4-C5 -166°; C3-O4-C5-C6 -176°; O4-C5-C6-C7 -93°; C6-C7-C8-C9 -145°, 0.00
2: C1-C2-C3-O4 -5°; C2-C3-O4-C5 -85°; C3-O4-C5-C6 -79°; O4-C5-C6-C7 126°; C6-C7-C8-C9 -136°, 0.02
3: C1-C2-C3-O4 137°; C2-C3-O4-C5 -168°; C3-O4-C5-C6 71°; O4-C5-C6-C7 17°; C6-C7-C8-C9 44°, 0.14
4: C1-C2-C3-O4 -6°; C2-C3-O4-C5 -85°; C3-O4-C5-C6 175°; O4-C5-C6-C7 147°; C6-C7-C8-C9 34°, 0.15
5: C1-C2-C3-O4 3°; C2-C3-O4-C5 -158°; C3-O4-C5-C6 -176°; O4-C5-C6-C7 105°; C6-C7-C8-C9 148°, 0.23

## C[S@@](=O)C1=CCC[C@@H]1CCl

1: C1-S2-C4-C5 83°; C7-C8-C9-Cl10 -56°, 0.00
2: C1-S2-C4-C5 -115°; C7-C8-C9-Cl10 71°, 0.28
3: C1-S2-C4-C5 -127°; C7-C8-C9-Cl10 176°, 1.06
4: C1-S2-C4-C5 79°; C7-C8-C9-Cl10 65°, 2.01
5: C1-S2-C4-C5 94°; C7-C8-C9-Cl10 172°, 4.85